Distorted molecules: calculated positions (Å) and forces (eV/Å, ±0.009); atoms in the order of the SMILES, hydrogens last

CO[C@H]1COC(=O)[C@@H]1C1CCC1

Energy above the relaxed shape: 0.450 eV

26
positions, forces
C 2.983 -1.352 -0.820 1.658 0.539 -0.220
O 2.742 -0.167 -0.061 0.447 -0.927 -0.965
C 1.456 -0.161 0.459 -0.566 -0.769 1.272
C 1.406 0.984 1.440 -1.578 0.670 1.020
O 0.907 2.138 0.726 -0.218 -0.435 -0.627
C 0.290 1.735 -0.446 1.623 -1.768 1.903
O -0.169 2.498 -1.207 -0.921 1.212 -1.243
C 0.369 0.177 -0.526 0.435 1.498 -2.328
C -0.988 -0.407 -0.280 0.172 -1.042 0.860
C -1.809 -0.018 0.953 1.286 2.378 1.705
C -3.079 -0.165 0.190 -0.713 -0.799 -1.206
C -2.198 -0.043 -1.108 -0.724 1.200 0.087
H 4.038 -1.296 -1.178 -0.806 0.001 0.382
H 2.869 -2.251 -0.233 -0.080 -0.194 0.478
H 2.368 -1.459 -1.695 -0.532 0.248 -0.374
H 1.230 -1.127 0.978 0.244 0.519 -0.306
H 0.663 0.787 2.267 0.878 0.058 -0.706
H 2.368 1.262 1.849 0.155 -0.189 0.011
H 0.700 -0.056 -1.594 -0.432 0.207 1.319
H -0.870 -1.491 -0.278 -0.052 -0.182 0.014
H -1.680 -0.543 1.870 0.093 -0.825 0.611
H -1.629 1.066 1.280 -0.211 -1.145 -0.816
H -3.866 0.572 0.334 0.054 -0.107 0.009
H -3.490 -1.192 0.299 0.153 0.677 -0.150
H -2.436 -0.683 -1.926 -0.160 -0.269 -0.699
H -2.122 1.016 -1.417 -0.206 -0.558 -0.033

C=CC[C@H]1C[C@@H]1SC

Energy above the relaxed shape: 0.332 eV

20
positions, forces
C -0.631 2.685 1.194 1.059 4.406 -1.347
C -0.170 1.501 1.114 1.500 -4.697 0.366
C 1.091 1.027 0.388 -1.097 1.400 0.077
C 0.722 0.058 -0.683 0.675 -0.456 -0.482
C 1.766 -0.914 -1.200 -0.828 -0.072 1.288
C 0.594 -1.387 -0.337 -0.060 -0.292 -1.096
S -0.640 -2.395 -1.154 0.353 0.224 0.366
C -2.092 -1.783 -0.278 0.839 -0.166 -0.191
H -0.069 3.512 0.677 -0.660 -0.783 0.534
H -1.447 3.002 1.761 -1.296 0.114 0.700
H -0.684 0.680 1.633 0.039 0.297 -0.132
H 1.782 0.564 1.086 0.099 0.005 0.140
H 1.546 1.936 -0.031 0.223 -0.362 -0.011
H 0.041 0.400 -1.439 -0.268 0.214 -0.123
H 1.745 -1.220 -2.213 0.032 -0.045 -0.728
H 2.711 -0.946 -0.692 0.312 0.130 -0.049
H 0.835 -1.683 0.658 0.095 -0.135 0.603
H -2.925 -2.267 -0.717 -0.893 -0.338 -0.363
H -2.058 -1.997 0.769 0.106 -0.290 0.622
H -2.141 -0.729 -0.410 -0.229 0.847 -0.174